## Enthalpies of isomers (computed, isolated molecules, 298.15 K)

### C6H9ClO (±1.5 kJ/mol)

| isomer | enthalpy above the lowest of these (kJ/mol) |
| --- | --- |
| COCC1=C[C@H](Cl)C1 | 149 |
| CO/C(=C/Cl)C1CC1 | 134 |
| OC/C(=C/Cl)C1CC1 | 110 |
| OC[C@H]1C=C(CCl)C1 | 110 |
| O/C(=C\CCl)C1CC1 | 81 |
| O[C@H]1CCC=C1CCl | 0 |

### C15H13NO (±1.1 kJ/mol)

| isomer | enthalpy above the lowest of these (kJ/mol) |
| --- | --- |
| C#CCC(=C)CO/C=C/c1ccc(C#N)cc1 | 4 |
| C#CCC(=C)CO/C=C\c1ccc(C#N)cc1 | 0 |

### C7H14N2 (±0.8 kJ/mol)

| isomer | enthalpy above the lowest of these (kJ/mol) |
| --- | --- |
| C=CC/C(CCN)=N/C | 4 |
| C=CC/C(CCN)=N\C | 0 |

### C9H17NO (±0.9 kJ/mol)

| isomer | enthalpy above the lowest of these (kJ/mol) |
| --- | --- |
| C1CNCC[C@H]2OCC[C@@H]2C1 | 3 |
| C1CNCC[C@H]2OCC[C@H]2C1 | 0 |

### C9H9NOS (±0.9 kJ/mol)

| isomer | enthalpy above the lowest of these (kJ/mol) |
| --- | --- |
| C[S@](=O)[C@H](C#N)c1ccccc1 | 4 |
| C[S@](=O)[C@@H](C#N)c1ccccc1 | 0 |

### C3H9NO4S3 (±2 kJ/mol)

| isomer | enthalpy above the lowest of these (kJ/mol) |
| --- | --- |
| CS(=O)(=O)CNS(=O)(=O)CS | 3 |
| CS(=O)(=O)CS(=O)(=O)NCS | 0 |

### C4H5FN4O2 (±2 kJ/mol)

| isomer | enthalpy above the lowest of these (kJ/mol) |
| --- | --- |
| C[C@H](F)c1nn[nH]c1[N+](=O)[O-] | 283 |
| Nc1n[nH]c(F)c1O/C=N/O | 192 |
| CC(=O)N(CF)c1nnno1 | 90 |
| NCC(=O)Nc1noc(F)n1 | 0 |

### C13H20N2O (±3 kJ/mol)

| isomer | enthalpy above the lowest of these (kJ/mol) |
| --- | --- |
| CN(C)N1CCO[C@H](Cc2ccccc2)C1 | 243 |
| CC(C)[C@H]1CCC[C@@H]1COc1ccnnc1 | 201 |
| CC(C)(C)[C@H](CN)NC(=O)c1ccccc1 | 12 |
| C[C@H](CCC(N)=O)[C@@H]1CCCc2[nH]ccc21 | 0 |